Computed electron affinities of radicals (gas phase, 298.15 K, ±0.5 kcal/mol)

radical	anion	electron affinity (kcal/mol)
COCO[CH]C(=O)OC	COCO[CH-]C(=O)OC	33.9